Computed effects of one substituent (isolated molecules, 298.15 K, ±0.7 kcal/mol)

Bond dissociation enthalpy:

| substituent | molecule | product | bond dissociation enthalpy (kcal/mol) |
| --- | --- | --- | --- |
| acetyl | CC(=O)c1cccc(S(=O)(=O)NCN)c1 | CC(=O)c1cccc(S(=O)(=O)N[CH]N)c1 + [H] | 90.6 |
| phenyl | NCNS(=O)(=O)c1cccc(-c2ccccc2)c1 | N[CH]NS(=O)(=O)c1cccc(-c2ccccc2)c1 + [H] | 90.7 |
| nitro | NCNS(=O)(=O)c1cccc([N+](=O)[O-])c1 | N[CH]NS(=O)(=O)c1cccc([N+](=O)[O-])c1 + [H] | 90.8 |
| hydroxymethyl | NCNS(=O)(=O)c1cccc(CO)c1 | N[CH]NS(=O)(=O)c1cccc(CO)c1 + [H] | 90.8 |
| mercapto | NCNS(=O)(=O)c1cccc(S)c1 | N[CH]NS(=O)(=O)c1cccc(S)c1 + [H] | 90.8 |
| methoxy | COc1cccc(S(=O)(=O)NCN)c1 | COc1cccc(S(=O)(=O)N[CH]N)c1 + [H] | 90.9 |
| carbamoyl | NCNS(=O)(=O)c1cccc(C(N)=O)c1 | N[CH]NS(=O)(=O)c1cccc(C(N)=O)c1 + [H] | 92.5 |
| methylthio | CSc1cccc(S(=O)(=O)NCN)c1 | CSc1cccc(S(=O)(=O)N[CH]N)c1 + [H] | 92.9 |

Deprotonation enthalpy:

| substituent | molecule | product | deprotonation enthalpy (kcal/mol) |
| --- | --- | --- | --- |
| cyano | C=CNC(C#N)C(=O)O | C=CNC(C#N)C(=O)[O-] | 320.5 |
| 4-nitrophenyl | C=CNC(C(=O)O)c1ccc([N+](=O)[O-])cc1 | C=CNC(C(=O)[O-])c1ccc([N+](=O)[O-])cc1 | 321.9 |
| 4-(trifluoromethyl)phenyl | C=CNC(C(=O)O)c1ccc(C(F)(F)F)cc1 | C=CNC(C(=O)[O-])c1ccc(C(F)(F)F)cc1 | 324.9 |
| methoxycarbonyl | C=CNC(C(=O)O)C(=O)OC | C=CNC(C(=O)[O-])C(=O)OC | 328.7 |
| mercapto | C=CNC(S)C(=O)O | C=CNC(S)C(=O)[O-] | 330.6 |
| hydroxy | C=CNC(O)C(=O)O | C=CNC(O)C(=O)[O-] | 330.7 |
| vinyl | C=CNC(C=C)C(=O)O | C=CNC(C=C)C(=O)[O-] | 332.1 |
| H | C=CNCC(=O)O | C=CNCC(=O)[O-] | 335.4 |

Hydrolysis of the C(=O)-O bond with O:

| substituent | molecule | product | reaction enthalpy (kcal/mol) |
| --- | --- | --- | --- |
| nitro | O=C(OC[N+](=O)[O-])c1cccc(C(F)(F)F)c1 | O=C(O)c1cccc(C(F)(F)F)c1 + O=[N+]([O-])CO | -0.4 |
| formyl | O=CCOC(=O)c1cccc(C(F)(F)F)c1 | O=C(O)c1cccc(C(F)(F)F)c1 + O=CCO | 0.7 |
| acetyl | CC(=O)COC(=O)c1cccc(C(F)(F)F)c1 | CC(=O)CO + O=C(O)c1cccc(C(F)(F)F)c1 | 0.9 |
| carbamoyl | NC(=O)COC(=O)c1cccc(C(F)(F)F)c1 | NC(=O)CO + O=C(O)c1cccc(C(F)(F)F)c1 | 1.2 |
| cyano | N#CCOC(=O)c1cccc(C(F)(F)F)c1 | N#CCO + O=C(O)c1cccc(C(F)(F)F)c1 | 2.1 |
| methylthio | CSCOC(=O)c1cccc(C(F)(F)F)c1 | CSCO + O=C(O)c1cccc(C(F)(F)F)c1 | 2.4 |
| methyl | CCOC(=O)c1cccc(C(F)(F)F)c1 | CCO + O=C(O)c1cccc(C(F)(F)F)c1 | 5.3 |
| ethyl | CCCOC(=O)c1cccc(C(F)(F)F)c1 | CCCO + O=C(O)c1cccc(C(F)(F)F)c1 | 5.5 |